## Electron affinities of radicals, computed (gas phase, 298.15 K, ±0.5 kcal/mol)

radical	anion	electron affinity (kcal/mol)
C[N]C12CCCC1CC2	C[N-]C12CCCC1CC2	19.3
CNC1[C](C=O)C1O	CNC1[C-](C=O)C1O	51.3
CNC1CC([NH])(N)CO1	CNC1CC([NH-])(N)CO1	30.5
C[N]C1CC(N)C1	C[N-]C1CC(N)C1	21.9
CNC1CC([NH])C1	CNC1CC([NH-])C1	24.1